Computed reaction energies (isolated molecules, 298.15 K, ±3 kJ/mol)

reaction: reaction enthalpy (kJ/mol)
- CCC(CBr)COC=CS -> C=C(CC)COC=CS + hydrogen bromide (Br): 66
- CCC(Br)(CBr)COC=Cc1ccc([N+](=O)[O-])cc1 -> C=C(CC)COC=Cc1ccc([N+](=O)[O-])cc1 + bromine (BrBr): 118
- C=CC(=C)COC=CC#N + water (O) -> C=C(CCO)COC=CC#N: -30
- C=CCOC=Cc1ccc(F)cc1 + 1-propanol (CCCO) -> C=C(CCO)COC=Cc1ccc(F)cc1 + methane (C): -32